Computed electron affinities of radicals (gas phase, 298.15 K, ±0.5 kcal/mol)

| radical | anion | electron affinity (kcal/mol) |
| --- | --- | --- |
| [CH2]C(=O)OCNCOC | [CH2-]C(=O)OCNCOC | 45.7 |